Bond lengths and angles, calculated (gas phase, atoms numbered as in the SMILES, hydrogens last)

CS(=O)(=O)[C@H](O)C[C@@H]1C[C@@H]1Cl

| bond | length (Å) |
| --- | --- |
| C1-S2 | 1.764 |
| S2=O3 | 1.440 |
| S2=O4 | 1.433 |
| S2-C5 | 1.804 |
| C5-O6 | 1.404 |
| C5-C7 | 1.521 |
| C7-C8 | 1.504 |
| C8-C9 | 1.508 |
| C9-C10 | 1.495 |
| C10-Cl11 | 1.756 |
| C10-C8 | 1.500 |

| angle | value (degrees) |
| --- | --- |
| C1-S2-O3 | 108.1 |
| C1-S2-O4 | 108.9 |
| C1-S2-C5 | 103.6 |
| O3-S2-O4 | 120.3 |
| O3-S2-C5 | 105.4 |
| O4-S2-C5 | 109.3 |
| S2-C5-O6 | 108.0 |
| S2-C5-C7 | 108.8 |
| O6-C5-C7 | 113.9 |
| C5-C7-C8 | 110.4 |
| C7-C8-C9 | 119.6 |
| C7-C8-C10 | 120.7 |
| C9-C8-C10 | 59.6 |
| C8-C9-C10 | 60.0 |

CS(=O)(=O)[C@H](O)C[C@H]1CC[C@H]([C@@H](OC(F)F)c2nnon2)SC1

| bond | length (Å) |
| --- | --- |
| C1-S2 | 1.764 |
| S2=O3 | 1.440 |
| S2=O4 | 1.435 |
| S2-C5 | 1.804 |
| C5-O6 | 1.401 |
| C5-C7 | 1.526 |
| C7-C8 | 1.538 |
| C8-C9 | 1.529 |
| C9-C10 | 1.524 |
| C10-C11 | 1.521 |
| C11-C12 | 1.523 |
| C12-O13 | 1.438 |
| O13-C14 | 1.353 |
| C14-F15 | 1.351 |
| C14-F16 | 1.355 |
| C12-C17 | 1.492 |
| C17:N18 | 1.382 |
| N18:N19 | 1.252 |
| N19:O20 | 1.396 |
| O20:N21 | 1.353 |
| C11-S22 | 1.815 |
| S22-C23 | 1.804 |
| C23-C8 | 1.527 |
| N21:C17 | 1.296 |

| angle | value (degrees) |
| --- | --- |
| C1-S2-O3 | 108.0 |
| C1-S2-O4 | 109.0 |
| C1-S2-C5 | 103.5 |
| O3-S2-O4 | 120.1 |
| O3-S2-C5 | 106.3 |
| O4-S2-C5 | 108.7 |
| S2-C5-O6 | 108.1 |
| S2-C5-C7 | 112.3 |
| O6-C5-C7 | 114.5 |
| C5-C7-C8 | 116.8 |
| C7-C8-C9 | 109.5 |
| C7-C8-C23 | 111.1 |
| C9-C8-C23 | 110.5 |
| C8-C9-C10 | 114.2 |

CS(=O)(=O)[C@H](O)C[C@H]1CC[C@@H]([C@@H](OC(F)F)c2nnon2)SC1

| bond | length (Å) |
| --- | --- |
| C1-S2 | 1.765 |
| S2=O3 | 1.434 |
| S2=O4 | 1.439 |
| S2-C5 | 1.805 |
| C5-O6 | 1.403 |
| C5-C7 | 1.515 |
| C7-C8 | 1.531 |
| C8-C9 | 1.528 |
| C9-C10 | 1.527 |
| C10-C11 | 1.530 |
| C11-C12 | 1.530 |
| C12-O13 | 1.419 |
| O13-C14 | 1.365 |
| C14-F15 | 1.358 |
| C14-F16 | 1.333 |
| C12-C17 | 1.499 |
| C17:N18 | 1.381 |
| N18:N19 | 1.255 |
| N19:O20 | 1.386 |
| O20:N21 | 1.358 |
| C11-S22 | 1.810 |
| S22-C23 | 1.808 |
| C23-C8 | 1.524 |
| N21:C17 | 1.296 |

| angle | value (degrees) |
| --- | --- |
| C1-S2-O3 | 109.2 |
| C1-S2-O4 | 107.8 |
| C1-S2-C5 | 104.8 |
| O3-S2-O4 | 120.4 |
| O3-S2-C5 | 108.5 |
| O4-S2-C5 | 105.0 |
| S2-C5-O6 | 108.4 |
| S2-C5-C7 | 112.6 |
| O6-C5-C7 | 111.0 |
| C5-C7-C8 | 114.3 |
| C7-C8-C9 | 108.9 |
| C7-C8-C23 | 111.7 |
| C9-C8-C23 | 111.0 |
| C8-C9-C10 | 113.8 |